## Proton affinities of COC(=O)OCO (computed, isolated molecules, 298.15 K, ±1.8 kJ/mol)

ion formed: atom; proton affinity (kJ/mol)
COC(=[OH+])OCO: O; 821.2
COC(=O)[OH+]CO: O; 732.2
C[OH+]C(=O)OCO: O; 728.4